Deprotonation enthalpies, calculated (isolated molecules, 298.15 K, machine-learned potential, ±0.5 kcal/mol):

CCCC(O)(S)OC

ion formed       atom  deprotonation enthalpy (kcal/mol)
CCCC(O)([S-])OC  S     339.9

CCCC(O)([SiH3])OC

ion formed            atom  deprotonation enthalpy (kcal/mol)
CCCC([O-])([SiH3])OC  O     355.8

COC(=O)C(C)(O)OC

ion formed           atom  deprotonation enthalpy (kcal/mol)
COC(=O)C(C)([O-])OC  O     358.5

COC(=O)C(O)(Cc1ccco1)OC

ion formed                  atom  deprotonation enthalpy (kcal/mol)
COC(=O)C([O-])(Cc1ccco1)OC  O     352.9

COC(=O)CC(O)(C=O)OC

ion formed               atom  deprotonation enthalpy (kcal/mol)
COC(=O)CC([O-])(C=O)OC   O     351.1
COC(=O)[CH-]C(O)(C=O)OC  C     352.7

COC(C)(C)O

ion formed     atom  deprotonation enthalpy (kcal/mol)
COC(C)(C)[O-]  O     365.9